## Bond dissociation enthalpy by substituent, calculated (isolated molecules, 298.15 K, from a machine-learned potential, ±0.5 kcal/mol)

substituent: molecule; product; bond dissociation enthalpy (kcal/mol)
dimethylamino: CSCC(O)CN(C)C; [CH2]SC + CN(C)C[CH]O; 77.8
cyano: CSCC(O)CC#N; [CH2]SC + N#CC[CH]O; 82.2
carbamoyl: CSCC(O)CC(N)=O; [CH2]SC + NC(=O)C[CH]O; 79.0
methoxy: COCC(O)CSC; COC[CH]O + [CH2]SC; 79.4
methylsulfonyl: CSCC(O)CS(C)(=O)=O; [CH2]SC + CS(=O)(=O)C[CH]O; 77.6
acetoxy: CSCC(O)COC(C)=O; [CH2]SC + CC(=O)OC[CH]O; 75.5
isopropyl: CSCC(O)CC(C)C; [CH2]SC + CC(C)C[CH]O; 81.0
phenyl: CSCC(O)Cc1ccccc1; [CH2]SC + O[CH]Cc1ccccc1; 80.9
methylthio: CSCC(O)CSC; [CH2]SC + CSC[CH]O; 77.7
bromo: CSCC(O)CBr; [CH2]SC + O[CH]CBr; 76.5
benzyl: CSCC(O)CCc1ccccc1; [CH2]SC + O[CH]CCc1ccccc1; 81.5
trifluoromethyl: CSCC(O)CC(F)(F)F; [CH2]SC + O[CH]CC(F)(F)F; 80.2
aminomethyl: CSCC(O)CCN; [CH2]SC + NCC[CH]O; 77.7
formyl: CSCC(O)CC=O; [CH2]SC + O=CC[CH]O; 79.4
ethyl: CCCC(O)CSC; CCC[CH]O + [CH2]SC; 81.3
acetamido: CSCC(O)CNC(C)=O; [CH2]SC + CC(=O)NC[CH]O; 77.9
acetyl: CSCC(O)CC(C)=O; [CH2]SC + CC(=O)C[CH]O; 79.2
methyl: CCC(O)CSC; CC[CH]O + [CH2]SC; 81.3
mercapto: CSCC(O)CS; [CH2]SC + O[CH]CS; 79.0
nitro: CSCC(O)C[N+](=O)[O-]; [CH2]SC + O=[N+]([O-])C[CH]O; 78.2
hydroxymethyl: CSCC(O)CCO; [CH2]SC + O[CH]CCO; 78.6
methoxycarbonyl: COC(=O)CC(O)CSC; COC(=O)C[CH]O + [CH2]SC; 79.2
tert-butyl: CSCC(O)CC(C)(C)C; [CH2]SC + CC(C)(C)C[CH]O; 79.9
H: CSCC(C)O; [CH2]SC + C[CH]O; 80.8
carboxy: CSCC(O)CC(=O)O; [CH2]SC + O=C(O)C[CH]O; 79.4
chloro: CSCC(O)CCl; [CH2]SC + O[CH]CCl; 78.9
cyclopropyl: CSCC(O)CC1CC1; [CH2]SC + O[CH]CC1CC1; 80.4
vinyl: C=CCC(O)CSC; C=CC[CH]O + [CH2]SC; 79.9
ethynyl: C#CCC(O)CSC; C#CC[CH]O + [CH2]SC; 81.3
amino: CSCC(O)CN; [CH2]SC + NC[CH]O; 78.1
hydroxy: CSCC(O)CO; [CH2]SC + O[CH]CO; 80.6
fluoro: CSCC(O)CF; [CH2]SC + O[CH]CF; 79.7

acetyl: C#CCC(=O)CC(C)=O; C#C[CH]C(=O)CC(C)=O + [H]; 85.1
amino: C#CCC(=O)CN; C#C[CH]C(=O)CN + [H]; 85.4
H: C#CCC(C)=O; C#C[CH]C(C)=O + [H]; 83.9
benzyl: C#CCC(=O)CCc1ccccc1; C#C[CH]C(=O)CCc1ccccc1 + [H]; 84.2
methylsulfonyl: C#CCC(=O)CS(C)(=O)=O; C#C[CH]C(=O)CS(C)(=O)=O + [H]; 84.4
cyclopropyl: C#CCC(=O)CC1CC1; C#C[CH]C(=O)CC1CC1 + [H]; 84.3
carboxy: C#CCC(=O)CC(=O)O; C#C[CH]C(=O)CC(=O)O + [H]; 84.8
nitro: C#CCC(=O)C[N+](=O)[O-]; C#C[CH]C(=O)C[N+](=O)[O-] + [H]; 84.2
dimethylamino: C#CCC(=O)CN(C)C; C#C[CH]C(=O)CN(C)C + [H]; 84.8
acetoxy: C#CCC(=O)COC(C)=O; C#C[CH]C(=O)COC(C)=O + [H]; 84.5
hydroxymethyl: C#CCC(=O)CCO; C#C[CH]C(=O)CCO + [H]; 83.8
mercapto: C#CCC(=O)CS; C#C[CH]C(=O)CS + [H]; 84.4
carbamoyl: C#CCC(=O)CC(N)=O; C#C[CH]C(=O)CC(N)=O + [H]; 83.7
methylthio: C#CCC(=O)CSC; C#C[CH]C(=O)CSC + [H]; 85.3
trifluoromethyl: C#CCC(=O)CC(F)(F)F; C#C[CH]C(=O)CC(F)(F)F + [H]; 83.9
methyl: C#CCC(=O)CC; C#C[CH]C(=O)CC + [H]; 84.9
formyl: C#CCC(=O)CC=O; C#C[CH]C(=O)CC=O + [H]; 84.8
hydroxy: C#CCC(=O)CO; C#C[CH]C(=O)CO + [H]; 83.9
methoxy: C#CCC(=O)COC; C#C[CH]C(=O)COC + [H]; 84.5
bromo: C#CCC(=O)CBr; C#C[CH]C(=O)CBr + [H]; 84.3
ethynyl: C#CCC(=O)CC#C; C#C[CH]C(=O)CC#C + [H]; 84.8
isopropyl: C#CCC(=O)CC(C)C; C#C[CH]C(=O)CC(C)C + [H]; 84.4
phenyl: C#CCC(=O)Cc1ccccc1; C#C[CH]C(=O)Cc1ccccc1 + [H]; 84.6
tert-butyl: C#CCC(=O)CC(C)(C)C; C#C[CH]C(=O)CC(C)(C)C + [H]; 85.4
fluoro: C#CCC(=O)CF; C#C[CH]C(=O)CF + [H]; 84.0
methoxycarbonyl: C#CCC(=O)CC(=O)OC; C#C[CH]C(=O)CC(=O)OC + [H]; 85.0
ethyl: C#CCC(=O)CCC; C#C[CH]C(=O)CCC + [H]; 84.0
aminomethyl: C#CCC(=O)CCN; C#C[CH]C(=O)CCN + [H]; 84.1
acetamido: C#CCC(=O)CNC(C)=O; C#C[CH]C(=O)CNC(C)=O + [H]; 83.6
chloro: C#CCC(=O)CCl; C#C[CH]C(=O)CCl + [H]; 85.2
cyano: C#CCC(=O)CC#N; C#C[CH]C(=O)CC#N + [H]; 85.1
vinyl: C#CCC(=O)CC=C; C#C[CH]C(=O)CC=C + [H]; 84.1

fluoro: C#Cc1cccc(F)n1; C#Cc1cc[c]c(F)n1 + [H]; 115.4
phenyl: C#Cc1cccc(-c2ccccc2)n1; C#Cc1cc[c]c(-c2ccccc2)n1 + [H]; 112.0
formyl: C#Cc1cccc(C=O)n1; C#Cc1cc[c]c(C=O)n1 + [H]; 115.6
methoxy: C#Cc1cccc(OC)n1; C#Cc1cc[c]c(OC)n1 + [H]; 115.0
methylsulfonyl: C#Cc1cccc(S(C)(=O)=O)n1; C#Cc1cc[c]c(S(C)(=O)=O)n1 + [H]; 116.3
mercapto: C#Cc1cccc(S)n1; C#Cc1cc[c]c(S)n1 + [H]; 113.9
methoxycarbonyl: C#Cc1cccc(C(=O)OC)n1; C#Cc1cc[c]c(C(=O)OC)n1 + [H]; 115.3
cyclopropyl: C#Cc1cccc(C2CC2)n1; C#Cc1cc[c]c(C2CC2)n1 + [H]; 113.3
carbamoyl: C#Cc1cccc(C(N)=O)n1; C#Cc1cc[c]c(C(N)=O)n1 + [H]; 116.0
acetyl: C#Cc1cccc(C(C)=O)n1; C#Cc1cc[c]c(C(C)=O)n1 + [H]; 115.4
methylthio: C#Cc1cccc(SC)n1; C#Cc1cc[c]c(SC)n1 + [H]; 113.9
ethyl: C#Cc1cccc(CC)n1; C#Cc1cc[c]c(CC)n1 + [H]; 113.1
acetoxy: C#Cc1cccc(OC(C)=O)n1; C#Cc1cc[c]c(OC(C)=O)n1 + [H]; 114.2
dimethylamino: C#Cc1cccc(N(C)C)n1; C#Cc1cc[c]c(N(C)C)n1 + [H]; 111.4
ethynyl: C#Cc1cccc(C#C)n1; C#Cc1[c]ccc(C#C)n1 + [H]; 114.3
chloro: C#Cc1cccc(Cl)n1; C#Cc1cc[c]c(Cl)n1 + [H]; 114.9
aminomethyl: C#Cc1cccc(CN)n1; C#Cc1cc[c]c(CN)n1 + [H]; 113.2
H: C#Cc1ccccn1; C#Cc1cc[c]cn1 + [H]; 113.6
hydroxy: C#Cc1cccc(O)n1; C#Cc1cc[c]c(O)n1 + [H]; 115.2
carboxy: C#Cc1cccc(C(=O)O)n1; C#Cc1cc[c]c(C(=O)O)n1 + [H]; 116.3
acetamido: C#Cc1cccc(NC(C)=O)n1; C#Cc1cc[c]c(NC(C)=O)n1 + [H]; 114.4
benzyl: C#Cc1cccc(Cc2ccccc2)n1; C#Cc1cc[c]c(Cc2ccccc2)n1 + [H]; 113.3
vinyl: C#Cc1cccc(C=C)n1; C#Cc1cc[c]c(C=C)n1 + [H]; 113.2
tert-butyl: C#Cc1cccc(C(C)(C)C)n1; C#Cc1cc[c]c(C(C)(C)C)n1 + [H]; 112.1
hydroxymethyl: C#Cc1cccc(CO)n1; C#Cc1cc[c]c(CO)n1 + [H]; 113.7
isopropyl: C#Cc1cccc(C(C)C)n1; C#Cc1cc[c]c(C(C)C)n1 + [H]; 113.1
amino: C#Cc1cccc(N)n1; C#Cc1cc[c]c(N)n1 + [H]; 113.3
cyano: C#Cc1cccc(C#N)n1; C#Cc1cc[c]c(C#N)n1 + [H]; 115.1
bromo: C#Cc1cccc(Br)n1; C#Cc1cc[c]c(Br)n1 + [H]; 114.7
nitro: C#Cc1cccc([N+](=O)[O-])n1; C#Cc1cc[c]c([N+](=O)[O-])n1 + [H]; 115.7
trifluoromethyl: C#Cc1cccc(C(F)(F)F)n1; C#Cc1cc[c]c(C(F)(F)F)n1 + [H]; 114.9